# Electron affinities of radicals, computed (gas phase, 298.15 K, ±2 kJ/mol)

| radical | anion | electron affinity (kJ/mol) |
| --- | --- | --- |
| CCN1CC(F)[CH]C1=O | CCN1CC(F)[CH-]C1=O | 207.5 |
| C=C(C)C(=O)[CH]CC(=O)CC(C)=O | C=C(C)C(=O)[CH-]CC(=O)CC(C)=O | 249.8 |
| C=C(C)C(=O)C[CH]C(=O)CC(C)=O | C=C(C)C(=O)C[CH-]C(=O)CC(C)=O | 253.4 |
| C=C(C)C(=O)CCC(=O)[CH]C(C)=O | C=C(C)C(=O)CCC(=O)[CH-]C(C)=O | 289.7 |
| [CH2]C(=O)CC(=O)CCC(=O)C(=C)C | C=C(C)C(=O)CCC(=O)CC([CH2-])=O | 217.5 |
| [O]CC(O)c1ccccc1 | [O-]CC(O)c1ccccc1 | 255.2 |
| [O]C(CO)c1ccccc1 | [O-]C(CO)c1ccccc1 | 266.5 |
| N#C[C](Br)CC1CC1 | N#C[C-](Br)CC1CC1 | 182.3 |